## Geometry and vibrations, computed (gas phase, Å, at the energy minimum)

### COCOCS, C3H8O2S

Frequencies (harmonic, cm-1): 50, 94, 153, 204, 253, 290, 409, 480, 610, 698, 814, 942, 962, 1057, 1083, 1146, 1187, 1192, 1248, 1305, 1344, 1353, 1433, 1476, 1489, 1500, 1518, 1524, 2708, 3016, 3044, 3070, 3088, 3112, 3151, 3157
Zero-point energy: 71.7 kcal/mol
Entropy at 298.15 K (vibrations below 60 cm^-1 counted as 60): 363.0 J/(mol K)
Rotational constants (GHz): 7.807, 1.318, 1.292

14
C3H8O2S
C -0.4487 1.0814 -1.8215
O 0.1696 1.2856 -0.5627
C -0.5378 0.6962 0.4817
O -0.5236 -0.7099 0.4261
C 0.7545 -1.2647 0.6124
S 1.3832 -1.1553 2.3117
H -0.4917 0.0221 -2.0761
H -1.4636 1.4874 -1.8199
H 0.1495 1.6099 -2.5570
H -1.5945 0.9670 0.4470
H -0.0713 1.0466 1.4019
H 0.6832 -2.3061 0.3196
H 1.4995 -0.7591 -0.0021
H 0.4917 -2.0010 2.8391

### COCOCc1ccc(C(F)(F)F)cc1, C10H11F3O2

Frequencies (harmonic, cm-1): 8, 14, 34, 49, 92, 124, 142, 182, 223, 243, 303, 326, 369, 404, 416, 432, 480, 520, 584, 600, 612, 643, 652, 743, 771, 830, 859, 861, 946, 961, 978, 995, 1017, 1039, 1089, 1094, 1127, 1146, 1177, 1186, 1191, 1202, 1206, 1237, 1247, 1292, 1335, 1340, 1351, 1359, 1398, 1435, 1452, 1479, 1498, 1504, 1516, 1522, 1559, 1632, 1669, 3017, 3035, 3048, 3090, 3097, 3106, 3152, 3184, 3191, 3209, 3214
Zero-point energy: 125.9 kcal/mol
Entropy at 298.15 K (vibrations below 60 cm^-1 counted as 60): 503.0 J/(mol K)
Rotational constants (GHz): 1.651, 0.230, 0.225

26
C10H11F3O2
C 2.2349 -1.4570 -3.4435
O 1.3964 -0.5158 -2.7955
C 0.3218 -1.1181 -2.1445
O 0.7125 -1.9173 -1.0579
C 1.3160 -1.1698 -0.0098
C 0.3381 -0.2585 0.6861
C 0.6267 1.0886 0.8726
C -0.2726 1.9236 1.5290
C -1.4738 1.4046 1.9909
C -2.4763 2.2996 2.6551
F -1.9060 3.3785 3.2004
F -3.3962 2.7438 1.7849
F -3.1424 1.6655 3.6272
C -1.7808 0.0588 1.8013
C -0.8749 -0.7667 1.1544
H 2.9945 -0.8905 -3.9725
H 1.6613 -2.0521 -4.1590
H 2.7086 -2.1271 -2.7261
H -0.2140 -1.7953 -2.8130
H -0.3236 -0.3010 -1.8191
H 2.1577 -0.5893 -0.3922
H 1.6977 -1.9151 0.6861
H 1.5589 1.4911 0.4993
H -0.0423 2.9684 1.6756
H -2.7167 -0.3367 2.1685
H -1.1055 -1.8122 1.0017

### COc1ccc(COCOCB(O)O)cc1, C10H15BO5

Frequencies (harmonic, cm-1): 28, 33, 41, 63, 73, 96, 141, 154, 174, 220, 243, 271, 289, 338, 381, 388, 423, 433, 447, 463, 505, 519, 568, 581, 630, 635, 648, 718, 768, 806, 822, 839, 856, 910, 938, 956, 974, 981, 1012, 1030, 1032, 1067, 1083, 1105, 1129, 1153, 1183, 1190, 1195, 1214, 1242, 1244, 1280, 1289, 1306, 1337, 1344, 1358, 1401, 1424, 1438, 1456, 1465, 1479, 1485, 1494, 1507, 1513, 1518, 1556, 1631, 1665, 3011, 3012, 3022, 3023, 3060, 3084, 3090, 3092, 3158, 3167, 3177, 3204, 3220, 3807, 3860
Zero-point energy: 158.9 kcal/mol
Entropy at 298.15 K (vibrations below 60 cm^-1 counted as 60): 533.7 J/(mol K)
Rotational constants (GHz): 0.714, 0.419, 0.313

31
C10H15BO5
C 1.7567 -1.2783 -3.6411
O 1.9418 -0.1671 -2.7862
C 1.6047 -0.3357 -1.4813
C 1.7490 0.7917 -0.6679
C 1.4178 0.7261 0.6723
C 0.9255 -0.4561 1.2344
C 0.5559 -0.5081 2.6916
O -0.3867 0.4846 3.0836
C -1.7121 0.1620 2.7772
O -2.0030 0.1919 1.4120
C -1.9757 1.5106 0.8557
B -1.9403 1.3828 -0.7173
O -1.7771 0.1758 -1.3160
O -2.0714 2.5096 -1.4680
C 0.7977 -1.5691 0.4181
C 1.1369 -1.5257 -0.9359
H 0.7096 -1.5844 -3.6648
H 2.0624 -0.9498 -4.6285
H 2.3761 -2.1220 -3.3316
H 2.1179 1.7052 -1.1121
H 1.5262 1.6054 1.2941
H 0.1691 -1.5020 2.9402
H 1.4325 -0.3201 3.3105
H -2.3191 0.8926 3.3160
H -1.9427 -0.8543 3.1053
H -2.8476 2.0773 1.1995
H -1.0864 2.0454 1.2014
H -1.6493 -0.5046 -0.6469
H -2.0021 2.3209 -2.4060
H 0.4177 -2.4946 0.8332
H 1.0157 -2.4099 -1.5417

### COc1ccc(COCOCC#N)cc1, C11H13NO3

Frequencies (harmonic, cm-1): 16, 29, 32, 49, 81, 116, 134, 187, 226, 258, 268, 316, 340, 345, 384, 419, 424, 496, 524, 586, 596, 608, 644, 723, 773, 828, 838, 859, 905, 937, 949, 961, 978, 1003, 1031, 1038, 1081, 1099, 1130, 1150, 1183, 1195, 1200, 1212, 1245, 1283, 1297, 1307, 1334, 1342, 1355, 1393, 1397, 1441, 1457, 1480, 1489, 1507, 1507, 1518, 1523, 1558, 1631, 1664, 2293, 3024, 3044, 3055, 3063, 3093, 3112, 3120, 3135, 3161, 3175, 3180, 3207, 3221
Zero-point energy: 142.6 kcal/mol
Entropy at 298.15 K (vibrations below 60 cm^-1 counted as 60): 510.0 J/(mol K)
Rotational constants (GHz): 1.751, 0.217, 0.215

28
C11H13NO3
C 4.6030 -1.8847 -0.2184
O 4.0623 -0.7382 0.4097
C 2.8245 -0.3439 0.0142
C 2.3032 0.7711 0.6700
C 1.0427 1.2408 0.3377
C 0.2819 0.6213 -0.6539
C -1.0936 1.1135 -1.0024
O -2.1052 0.1254 -0.7737
C -2.2555 -0.2124 0.5682
O -2.8073 0.8410 1.3325
C -4.1043 1.1969 0.9193
C -5.0829 0.1244 1.1843
N -5.8365 -0.7291 1.3834
C 0.8152 -0.4882 -1.3010
C 2.0768 -0.9784 -0.9770
H 4.7330 -1.7241 -1.2898
H 5.5706 -2.0488 0.2428
H 3.9697 -2.7582 -0.0561
H 2.8960 1.2449 1.4389
H 0.6405 2.1003 0.8587
H -1.3222 2.0186 -0.4355
H -1.1729 1.3401 -2.0635
H -2.9104 -1.0842 0.5878
H -1.3004 -0.4286 1.0450
H -4.1342 1.4315 -0.1458
H -4.3884 2.0783 1.4874
H 0.2337 -0.9876 -2.0651
H 2.4605 -1.8418 -1.4977

### COc1ccc(COCOCC(C)C)cc1, C13H20O3

Frequencies (harmonic, cm-1): 31, 40, 45, 54, 68, 97, 136, 171, 185, 215, 223, 246, 257, 282, 290, 333, 354, 367, 411, 422, 445, 462, 483, 522, 561, 636, 644, 718, 769, 825, 834, 852, 856, 924, 933, 939, 956, 964, 975, 991, 1011, 1013, 1031, 1082, 1100, 1128, 1154, 1166, 1183, 1192, 1194, 1199, 1212, 1217, 1241, 1282, 1287, 1299, 1332, 1334, 1346, 1353, 1382, 1399, 1405, 1415, 1428, 1443, 1455, 1480, 1494, 1495, 1497, 1507, 1509, 1514, 1517, 1518, 1520, 1556, 1631, 1664, 2977, 3018, 3019, 3021, 3023, 3026, 3050, 3069, 3079, 3087, 3088, 3094, 3100, 3108, 3128, 3158, 3175, 3176, 3205, 3217
Zero-point energy: 196.6 kcal/mol
Entropy at 298.15 K (vibrations below 60 cm^-1 counted as 60): 548.0 J/(mol K)
Rotational constants (GHz): 0.679, 0.406, 0.305

36
C13H20O3
C -2.5689 2.7733 -2.0209
O -1.2850 3.0006 -1.4747
C -0.9472 2.2695 -0.3781
C -1.7836 1.3384 0.2334
C -1.3282 0.6384 1.3488
C -0.0514 0.8377 1.8586
C 0.4156 0.0576 3.0586
O 0.2887 -1.3522 2.9030
C 1.3990 -1.9504 2.2924
O 1.6169 -1.5336 0.9817
C 0.6069 -1.9741 0.0810
C 0.7279 -1.1945 -1.2117
C -0.4265 -1.5568 -2.1362
C 2.0730 -1.4414 -1.8802
C 0.7703 1.7759 1.2349
C 0.3320 2.4915 0.1325
H -2.6473 3.4253 -2.8842
H -2.6851 1.7349 -2.3368
H -3.3531 3.0231 -1.3041
H -2.7786 1.1509 -0.1397
H -1.9794 -0.0883 1.8177
H 1.4548 0.3143 3.2873
H -0.1950 0.3045 3.9268
H 2.3122 -1.6951 2.8351
H 1.2069 -3.0249 2.3421
H -0.3774 -1.8114 0.5247
H 0.7320 -3.0495 -0.1041
H 0.6503 -0.1359 -0.9506
H -1.3885 -1.3344 -1.6731
H -0.4065 -2.6199 -2.3858
H -0.3618 -0.9965 -3.0688
H 2.1754 -0.8360 -2.7809
H 2.8929 -1.2003 -1.2069
H 2.1669 -2.4909 -2.1692
H 1.7742 1.9366 1.6064
H 0.9677 3.2139 -0.3589

### COc1ccc(COCOCC2CCC2)cc1, C14H20O3

Frequencies (harmonic, cm-1): 24, 35, 43, 51, 59, 95, 122, 128, 156, 209, 220, 247, 281, 287, 333, 362, 392, 405, 421, 452, 474, 522, 558, 615, 644, 657, 717, 768, 775, 801, 825, 834, 856, 906, 921, 938, 940, 958, 973, 975, 977, 994, 1012, 1031, 1078, 1083, 1105, 1128, 1142, 1158, 1183, 1185, 1194, 1196, 1209, 1212, 1236, 1240, 1257, 1262, 1272, 1284, 1287, 1298, 1304, 1333, 1336, 1351, 1375, 1399, 1430, 1444, 1455, 1479, 1482, 1489, 1495, 1506, 1513, 1515, 1518, 1520, 1556, 1631, 1664, 2982, 3018, 3020, 3021, 3047, 3053, 3057, 3066, 3079, 3080, 3086, 3087, 3108, 3119, 3132, 3156, 3176, 3177, 3204, 3217
Zero-point energy: 201.1 kcal/mol
Entropy at 298.15 K (vibrations below 60 cm^-1 counted as 60): 549.8 J/(mol K)
Rotational constants (GHz): 0.524, 0.408, 0.268

37
C14H20O3
C -1.6389 -1.7972 -3.5037
O -0.8600 -2.3848 -2.4808
C -1.0522 -1.9185 -1.2170
C -0.2699 -2.5107 -0.2253
C -0.3840 -2.0893 1.0893
C -1.2808 -1.0836 1.4481
C -1.4173 -0.6258 2.8761
O -1.2651 0.7807 3.0379
C 0.0654 1.1805 3.2205
O 0.8899 0.9054 2.1328
C 0.5947 1.7066 0.9932
C 1.2569 1.0911 -0.2047
C 1.2017 1.8690 -1.5371
C 2.6424 1.3864 -1.8200
C 2.7972 1.1153 -0.3069
C -2.0621 -0.5114 0.4522
C -1.9533 -0.9116 -0.8783
H -1.4403 -0.7270 -3.5866
H -1.3466 -2.2914 -4.4240
H -2.7045 -1.9547 -3.3288
H 0.4261 -3.2868 -0.5099
H 0.2460 -2.5378 1.8466
H -0.6942 -1.1536 3.5057
H -2.4178 -0.8490 3.2464
H 0.0156 2.2535 3.4219
H 0.5078 0.6488 4.0661
H -0.4868 1.7556 0.8427
H 0.9699 2.7243 1.1620
H 0.8828 0.0754 -0.3413
H 0.4194 1.6053 -2.2466
H 1.1754 2.9454 -1.3597
H 2.6389 0.4568 -2.3872
H 3.3311 2.0862 -2.2876
H 3.2023 1.9848 0.2128
H 3.3417 0.2278 0.0053
H -2.7601 0.2742 0.7121
H -2.5714 -0.4399 -1.6264